Distorted molecules, computed positions (Å) and forces (eV/Å, ±0.009). Atoms in the order of the SMILES, hydrogens last

# CN(C)[C@@](O)(C#N)Cc1ccc([N+](=O)[O-])cc1

Energy above the relaxed shape: 0.60 eV

atom	x (Å)	y (Å)	z (Å)	Fx (eV/Å)	Fy (eV/Å)	Fz (eV/Å)
C1	0.97	1.85	-1.88	-0.30	2.54	0.41
N2	1.24	1.41	-0.53	1.48	0.17	0.19
C3	2.57	1.96	-0.13	-0.38	-0.29	2.16
C4	0.23	1.73	0.45	-1.07	0.85	-0.82
O5	0.61	1.32	1.71	-0.10	2.22	0.52
C6	-0.01	3.24	0.48	0.37	1.85	0.61
N7	-0.10	4.41	0.47	0.06	-2.47	-0.13
C8	-1.14	1.11	0.09	1.58	0.19	-2.47
C9	-1.09	-0.35	0.16	-0.02	-2.23	-0.48
C10	-1.49	-0.99	1.34	-0.09	0.24	0.33
C11	-1.45	-2.38	1.47	0.39	0.08	-0.01
C12	-0.98	-3.11	0.39	-0.59	-0.75	0.79
N13	-0.95	-4.59	0.52	-0.61	-0.68	1.15
O14	-0.62	-5.27	-0.44	0.09	0.45	0.01
O15	-1.30	-5.07	1.62	0.48	0.71	-1.17
C16	-0.63	-2.55	-0.81	0.25	-0.12	0.51
C17	-0.65	-1.19	-0.93	-1.01	0.98	2.26
H18	0.87	3.01	-1.96	0.07	-1.68	0.14
H19	0.10	1.41	-2.30	-0.90	-0.40	-0.22
H20	1.78	1.58	-2.51	0.87	-0.33	-0.43
H21	2.81	1.63	0.94	-0.35	0.44	-1.61
H22	2.64	3.06	-0.14	-0.31	-0.33	-0.16
H23	3.33	1.57	-0.78	0.26	-0.29	-0.44
H24	0.77	0.41	1.69	0.28	-1.93	-0.19
H25	-1.47	1.46	-0.91	0.36	-0.22	0.25
H26	-1.83	1.51	0.73	-1.67	0.84	1.95
H27	-1.83	-0.41	2.21	0.19	-0.23	-0.67
H28	-1.71	-2.88	2.39	-0.07	0.05	-0.14
H29	-0.27	-3.19	-1.56	0.25	-0.48	-0.94
H30	-0.35	-0.76	-1.83	0.48	0.83	-1.43

# C=CO[C@@H](/C=C/CC(C)=O)[N+](=O)[O-]

Energy above the relaxed shape: 1.56 eV

atom	x (Å)	y (Å)	z (Å)	Fx (eV/Å)	Fy (eV/Å)	Fz (eV/Å)
C1	-3.80	-1.39	1.41	-5.44	-0.60	3.77
C2	-2.98	-2.14	0.81	2.81	-3.73	-2.41
O3	-1.90	-1.79	0.09	2.53	2.28	-1.58
C4	-1.48	-0.38	0.04	-5.56	-1.43	3.95
C5	-0.24	-0.20	-0.54	3.15	-0.15	-2.50
C6	0.67	0.64	-0.06	0.11	0.61	-0.16
C7	1.97	0.98	-0.70	-0.23	-2.10	0.62
C8	3.11	0.87	0.31	0.95	0.36	-7.10
C9	4.46	0.87	-0.31	0.64	1.04	-1.51
O10	2.87	0.80	1.41	-0.97	-0.45	7.83
N11	-2.65	0.41	-0.73	1.50	-1.22	-0.24
O12	-2.92	1.55	-0.35	-0.11	-1.08	-0.60
O13	-3.05	-0.25	-1.68	-0.64	1.42	0.29
H14	-3.77	-0.34	1.49	-0.10	0.88	0.07
H15	-4.67	-2.03	1.95	2.09	2.05	-1.25
H16	-2.98	-3.25	0.70	-0.63	1.00	0.59
H17	-1.63	-0.01	1.08	0.60	0.11	-0.79
H18	-0.05	-0.75	-1.49	-0.12	0.40	0.68
H19	0.52	1.21	0.84	-0.44	-0.11	0.36
H20	2.17	0.30	-1.51	0.13	-0.22	-0.62
H21	1.99	1.95	-1.06	-0.13	1.91	-0.82
H22	4.62	-0.01	-0.93	-0.30	-0.12	-0.19
H23	4.58	1.77	-1.00	-0.21	-1.06	0.83
H24	5.27	0.87	0.38	0.37	0.20	0.81